**Effects of one substituent (computed, gas phase, 298.15 K, machine-learned potential, ±0.5 kcal/mol)**

Bond dissociation enthalpy

substituent: molecule, product, bond dissociation enthalpy (kcal/mol)
tert-butyl: COC(O)(CC(C)(C)C)OC, C[O] + CO[C](O)CC(C)(C)C, 90.8
methylsulfonyl: COC(O)(CS(C)(=O)=O)OC, C[O] + CO[C](O)CS(C)(=O)=O, 91.2
methoxycarbonyl: COC(=O)CC(O)(OC)OC, CO[C](O)CC(=O)OC + C[O], 91.3
H: COC(C)(O)OC, C[O] + CO[C](C)O, 93.1
fluoromethyl: COC(O)(CCF)OC, C[O] + CO[C](O)CCF, 93.1
4-methylphenyl: COC(O)(Cc1ccc(C)cc1)OC, C[O] + CO[C](O)Cc1ccc(C)cc1, 93.1
vinyl: C=CCC(O)(OC)OC, C=CC[C](O)OC + C[O], 93.8
2-thienyl: COC(O)(Cc1cccs1)OC, C[O] + CO[C](O)Cc1cccs1, 93.9

substituent: molecule, product, bond dissociation enthalpy (kcal/mol)
tert-butyl: CC(C)(C)c1cc([N+](=O)[O-])n[nH]1, CC(C)(C)c1[c]c([N+](=O)[O-])n[nH]1 + [H], 122.5
isopropyl: CC(C)c1cc([N+](=O)[O-])n[nH]1, CC(C)c1[c]c([N+](=O)[O-])n[nH]1 + [H], 122.6
cyclopropyl: O=[N+]([O-])c1cc(C2CC2)[nH]n1, O=[N+]([O-])c1[c]c(C2CC2)[nH]n1 + [H], 122.6
dimethylamino: CN(C)c1cc([N+](=O)[O-])n[nH]1, CN(C)c1[c]c([N+](=O)[O-])n[nH]1 + [H], 122.6
aminomethyl: NCc1cc([N+](=O)[O-])n[nH]1, NCc1[c]c([N+](=O)[O-])n[nH]1 + [H], 122.8
ethyl: CCc1cc([N+](=O)[O-])n[nH]1, CCc1[c]c([N+](=O)[O-])n[nH]1 + [H], 122.8
benzyl: O=[N+]([O-])c1cc(Cc2ccccc2)[nH]n1, O=[N+]([O-])c1[c]c(Cc2ccccc2)[nH]n1 + [H], 122.8
methyl: Cc1cc([N+](=O)[O-])n[nH]1, Cc1[c]c([N+](=O)[O-])n[nH]1 + [H], 122.9
acetamido: CC(=O)Nc1cc([N+](=O)[O-])n[nH]1, CC(=O)Nc1[c]c([N+](=O)[O-])n[nH]1 + [H], 123.1
H: O=[N+]([O-])c1cc[nH]n1, O=[N+]([O-])c1[c]c[nH]n1 + [H], 123.2
methoxy: COc1cc([N+](=O)[O-])n[nH]1, COc1[c]c([N+](=O)[O-])n[nH]1 + [H], 123.2
hydroxy: O=[N+]([O-])c1cc(O)[nH]n1, O=[N+]([O-])c1[c]c(O)[nH]n1 + [H], 123.4
formyl: O=Cc1cc([N+](=O)[O-])n[nH]1, O=Cc1[c]c([N+](=O)[O-])n[nH]1 + [H], 123.4
carboxy: O=C(O)c1cc([N+](=O)[O-])n[nH]1, O=C(O)c1[c]c([N+](=O)[O-])n[nH]1 + [H], 124.0
bromo: O=[N+]([O-])c1cc(Br)[nH]n1, O=[N+]([O-])c1[c]c(Br)[nH]n1 + [H], 124.0
trifluoromethyl: O=[N+]([O-])c1cc(C(F)(F)F)[nH]n1, O=[N+]([O-])c1[c]c(C(F)(F)F)[nH]n1 + [H], 124.1
chloro: O=[N+]([O-])c1cc(Cl)[nH]n1, O=[N+]([O-])c1[c]c(Cl)[nH]n1 + [H], 124.1
cyano: N#Cc1cc([N+](=O)[O-])n[nH]1, N#Cc1[c]c([N+](=O)[O-])n[nH]1 + [H], 124.3
fluoro: O=[N+]([O-])c1cc(F)[nH]n1, O=[N+]([O-])c1[c]c(F)[nH]n1 + [H], 124.5
nitro: O=[N+]([O-])c1cc([N+](=O)[O-])[nH]n1, O=[N+]([O-])c1[c]c([N+](=O)[O-])[nH]n1 + [H], 125.1

Deprotonation enthalpy

substituent: molecule, product, deprotonation enthalpy (kcal/mol)
nitro: Cc1nc([N+](=O)[O-])c[nH]1, Cc1nc([N+](=O)[O-])c[n-]1, 328.6
methylsulfonyl: Cc1nc(S(C)(=O)=O)c[nH]1, Cc1nc(S(C)(=O)=O)c[n-]1, 331.5
cyano: Cc1nc(C#N)c[nH]1, Cc1nc(C#N)c[n-]1, 331.8
carboxy: Cc1nc(C(=O)O)c[nH]1, Cc1nc(C(=O)O)c[n-]1, 332.0
trifluoromethyl: Cc1nc(C(F)(F)F)c[nH]1, Cc1nc(C(F)(F)F)c[n-]1, 337.1
acetyl: CC(=O)c1c[nH]c(C)n1, CC(=O)c1c[n-]c(C)n1, 338.1
carbamoyl: Cc1nc(C(N)=O)c[nH]1, Cc1nc(C(N)=O)c[n-]1, 339.4
acetoxy: CC(=O)Oc1c[nH]c(C)n1, CC(=O)Oc1c[n-]c(C)n1, 342.0
phenyl: Cc1nc(-c2ccccc2)c[nH]1, Cc1nc(-c2ccccc2)c[n-]1, 343.0
methylthio: CSc1c[nH]c(C)n1, CSc1c[n-]c(C)n1, 343.8
hydroxymethyl: Cc1nc(CO)c[nH]1, Cc1nc(CO)c[n-]1, 345.0
aminomethyl: Cc1nc(CN)c[nH]1, Cc1nc(CN)c[n-]1, 347.9
benzyl: Cc1nc(Cc2ccccc2)c[nH]1, Cc1nc(Cc2ccccc2)c[n-]1, 348.0
tert-butyl: Cc1nc(C(C)(C)C)c[nH]1, Cc1nc(C(C)(C)C)c[n-]1, 350.0
cyclopropyl: Cc1nc(C2CC2)c[nH]1, Cc1nc(C2CC2)c[n-]1, 350.4
isopropyl: Cc1nc(C(C)C)c[nH]1, Cc1nc(C(C)C)c[n-]1, 350.6
H: Cc1ncc[nH]1, Cc1ncc[n-]1, 351.2
ethyl: CCc1c[nH]c(C)n1, CCc1c[n-]c(C)n1, 351.3
methyl: Cc1c[nH]c(C)n1, Cc1c[n-]c(C)n1, 352.2
amino: Cc1nc(N)c[nH]1, Cc1nc(N)c[n-]1, 352.3